**Geometry and vibrations (calculated, gas phase, Å, at the energy minimum)**

**c1cc(CN[C@H]2CCCN2)c2c(c1)[C@@H](NC1CC1)CCC2, C18H27N3**

48
C18H27N3
C -4.17 3.05 -1.93
H 2.51 -3.15 2.18
H 3.22 -4.86 -0.27
H -2.46 2.18 0.20
H 3.50 -2.17 -1.24
H -2.45 0.74 2.19
C 0.30 2.55 -0.70
H 1.75 -0.44 2.83
C -1.90 1.40 -0.32
C 1.45 -3.93 0.62
H 2.15 -4.13 -1.45
H 1.65 -1.37 0.07
C 1.65 2.75 -0.45
H -0.20 -1.22 1.55
C 2.45 -1.86 0.65
H -1.94 -0.74 -0.42
C -3.82 2.57 -3.32
H -4.13 0.85 -1.98
N 1.80 -2.83 1.53
H 1.32 -4.85 1.18
C -3.50 1.72 -2.13
H 3.35 2.09 0.69
H 3.87 -0.44 0.82
H -2.99 3.05 -3.81
H -4.63 2.26 -3.96
H -3.49 -0.01 0.01
C 3.33 -2.68 -0.29
H -1.63 0.96 -2.30
H 3.08 0.70 2.72
H 0.49 -3.69 0.15
C 2.40 0.09 2.13
C 0.22 0.81 0.99
H 2.20 3.51 -0.99
C 2.57 -4.01 -0.45
H -0.30 -0.08 2.86
C -0.42 1.58 0.00
N -2.12 1.65 -1.75
C 1.60 0.98 1.20
N 3.21 -0.91 1.44
C -2.06 -0.12 1.63
H -5.21 3.06 -1.64
C -0.55 -0.21 1.81
H -0.21 3.13 -1.45
H -3.56 3.83 -1.51
H 4.29 -2.84 0.19
C -2.41 0.05 0.17
H -2.53 -1.01 2.05
C 2.29 1.96 0.50

Frequencies (harmonic, cm-1): 20, 34, 42, 44, 59, 72, 96, 109, 121, 138, 173, 198, 235, 276, 282, 294, 326, 339, 400, 429, 435, 444, 488, 496, 500, 526, 546, 586, 607, 660, 666, 676, 743, 754, 782, 788, 795, 806, 823, 843, 850, 869, 872, 875, 895, 916, 923, 936, 943, 955, 981, 994, 997, 1012, 1026, 1034, 1048, 1051, 1073, 1074, 1092, 1096, 1105, 1118, 1142, 1147, 1149, 1170, 1173, 1184, 1194, 1201, 1203, 1220, 1226, 1242, 1247, 1251, 1258, 1278, 1281, 1299, 1302, 1320, 1324, 1337, 1347, 1357, 1366, 1378, 1382, 1388, 1391, 1397, 1415, 1456, 1459, 1475, 1479, 1489, 1490, 1493, 1494, 1500, 1503, 1506, 1510, 1513, 1521, 1628, 1640, 2945, 2997, 3009, 3024, 3028, 3042, 3046, 3062, 3067, 3070, 3080, 3083, 3096, 3099, 3110, 3124, 3138, 3148, 3152, 3154, 3188, 3210, 3238, 3251, 3476, 3503, 3519
Zero-point energy: 270.1 kcal/mol
Entropy at 298.15 K (vibrations below 60 cm^-1 counted as 60): 601.7 J/(mol K)
Rotational constants (GHz): 0.509, 0.169, 0.153

**CS(=O)(=O)[C@]1(Cc2cn[nH]c2)CSN[C@@H]1O[C@H]1CCCCN1, C13H22N4O3S2**

44
C13H22N4O3S2
H -3.73 -0.96 1.15
H -1.99 0.60 -2.01
H 3.36 1.49 -0.56
H -0.44 -0.18 2.78
H 2.53 -4.37 1.01
N -0.74 0.51 2.09
H -3.50 -0.38 -2.03
C 0.43 2.56 -1.63
C -1.66 -1.03 0.50
C -0.51 -0.03 0.77
N 1.72 -3.51 2.66
C 0.55 -2.89 2.80
H 1.08 2.43 1.02
H -0.12 3.33 -1.09
H 3.43 2.56 0.83
C -2.94 -0.27 0.86
C -2.43 -0.37 -2.22
S -2.44 0.78 2.27
C 2.83 2.30 -0.04
C -1.55 -2.27 1.41
H -3.28 0.38 0.06
O -2.46 -2.78 -1.29
H 1.17 0.58 -1.22
O -0.27 -1.68 -1.64
C 1.76 3.13 -2.14
H -1.93 -1.96 2.39
H -2.25 -3.01 1.03
H -2.23 -0.69 -3.24
H 0.46 -0.53 0.76
H -0.19 2.22 -2.46
H 0.27 -2.50 3.77
H 2.23 4.32 -0.42
H 3.65 3.82 -1.34
C -0.19 -2.87 1.60
C 0.69 1.41 -0.68
C 2.67 3.49 -0.97
S -1.64 -1.60 -1.22
H 0.48 -3.74 -0.35
H 1.58 3.99 -2.78
N 1.56 1.75 0.43
O -0.57 0.99 -0.19
N 1.73 -3.88 1.37
H 2.26 2.37 -2.76
C 0.61 -3.53 0.70

Frequencies (harmonic, cm-1): 13, 29, 37, 42, 63, 79, 98, 111, 128, 145, 198, 202, 218, 237, 240, 248, 276, 280, 288, 328, 342, 357, 384, 400, 450, 452, 484, 507, 528, 548, 553, 567, 615, 638, 660, 679, 696, 717, 755, 765, 792, 822, 827, 836, 856, 861, 876, 891, 900, 925, 936, 950, 956, 973, 975, 984, 1016, 1020, 1037, 1046, 1072, 1076, 1090, 1104, 1130, 1146, 1151, 1166, 1170, 1179, 1189, 1204, 1227, 1248, 1260, 1279, 1289, 1308, 1315, 1330, 1340, 1342, 1349, 1356, 1366, 1370, 1374, 1384, 1393, 1398, 1409, 1429, 1430, 1459, 1475, 1478, 1488, 1490, 1492, 1498, 1499, 1507, 1509, 1613, 2992, 3021, 3025, 3029, 3030, 3046, 3066, 3078, 3081, 3083, 3088, 3097, 3100, 3120, 3150, 3168, 3197, 3229, 3277, 3490, 3496, 3685
Zero-point energy: 229.8 kcal/mol
Entropy at 298.15 K (vibrations below 60 cm^-1 counted as 60): 628.0 J/(mol K)
Rotational constants (GHz): 0.304, 0.195, 0.175

**CC/C(Cc1ccc(F)cc1)=N\C, C11H14FN**

27
C11H14FN
H -2.41 0.84 0.15
H 2.09 -1.87 1.21
H 0.24 -0.18 3.60
C 0.90 0.63 -3.28
H -2.31 -0.91 -0.12
C 0.26 -0.59 -3.18
C 0.71 1.65 -2.37
H 0.44 -1.36 -3.91
C -1.73 -0.00 0.03
H -0.32 2.21 -0.58
C -0.25 0.78 3.38
C 0.00 -1.33 1.39
N -1.03 0.81 2.16
H 1.58 -0.59 0.11
H -0.09 -1.79 2.38
C -0.16 1.43 -1.31
C 1.46 -0.98 1.12
H -1.13 -1.73 -2.01
H -0.33 -2.08 0.67
H 1.83 -0.23 1.81
C -0.61 -0.79 -2.11
H 0.52 1.55 3.32
F 1.75 0.83 -4.31
H -0.90 1.03 4.21
C -0.91 -0.13 1.30
H 1.23 2.58 -2.50
C -0.83 0.21 -1.16

Frequencies (harmonic, cm-1): 38, 42, 54, 98, 142, 175, 203, 238, 246, 284, 350, 355, 399, 423, 428, 480, 520, 585, 628, 646, 721, 770, 787, 804, 833, 851, 867, 926, 956, 981, 1000, 1030, 1036, 1081, 1096, 1116, 1122, 1140, 1176, 1199, 1224, 1257, 1263, 1288, 1317, 1323, 1344, 1366, 1414, 1437, 1448, 1481, 1487, 1499, 1507, 1517, 1521, 1551, 1643, 1658, 1716, 3023, 3043, 3045, 3049, 3087, 3094, 3112, 3114, 3122, 3129, 3178, 3182, 3214, 3215
Zero-point energy: 142.5 kcal/mol
Entropy at 298.15 K (vibrations below 60 cm^-1 counted as 60): 470.8 J/(mol K)
Rotational constants (GHz): 1.654, 0.411, 0.408

**CO/C(CCC(C)=O)=N/CCl, C7H12ClNO2**

23
C7H12ClNO2
O 1.94 0.18 -0.58
C 1.60 1.08 0.16
H -0.80 -2.38 1.71
H 2.52 2.78 1.09
C -0.40 -1.73 -2.12
H -1.70 1.32 -0.81
C 0.20 1.64 0.13
H -0.34 0.75 -1.76
H 0.27 2.66 -0.25
C -0.74 0.82 -0.75
O -1.38 -0.49 1.08
N -0.89 -1.69 -0.78
H -0.18 1.71 1.15
C 2.55 1.69 1.16
H -0.20 -2.76 -2.39
C -0.98 -0.56 -0.20
C -1.68 -1.74 1.70
H -1.99 -1.49 2.71
Cl -1.61 -1.15 -3.32
H 2.23 1.43 2.16
H -2.48 -2.25 1.17
H 3.56 1.33 0.98
H 0.50 -1.13 -2.26

Frequencies (harmonic, cm-1): 25, 41, 66, 79, 107, 120, 160, 200, 207, 236, 295, 321, 387, 425, 465, 492, 591, 635, 662, 716, 773, 775, 872, 938, 983, 1003, 1031, 1055, 1103, 1133, 1186, 1197, 1215, 1226, 1243, 1255, 1324, 1342, 1380, 1389, 1410, 1456, 1469, 1474, 1482, 1487, 1490, 1509, 1529, 1719, 1772, 3041, 3047, 3061, 3074, 3089, 3095, 3117, 3143, 3154, 3166, 3170, 3170
Zero-point energy: 118.3 kcal/mol
Entropy at 298.15 K (vibrations below 60 cm^-1 counted as 60): 476.8 J/(mol K)
Rotational constants (GHz): 1.206, 0.605, 0.477

**C1C[C@H]2CC[C@H]3CC[C@H]3[C@H]2N1, C10H17N**

28
C10H17N
C 0.42 0.91 0.86
C 0.50 -1.71 -1.92
H 1.60 1.60 -1.46
C -0.60 -1.68 -0.83
H 1.64 -0.81 0.41
H -1.45 -2.34 -0.98
N -1.90 0.33 1.03
C -0.90 0.78 0.05
C -0.83 -0.19 -1.12
H 0.35 0.25 -2.99
C 1.65 0.52 -1.29
H -1.94 0.14 3.13
C 0.47 -0.16 -1.98
H 0.62 1.98 0.95
C 0.06 0.40 2.26
H -1.16 1.77 -0.35
H 1.45 -2.15 -1.65
H 2.54 0.66 0.68
H 2.58 0.16 -1.73
C -1.43 0.71 2.36
H 0.20 -0.69 2.31
H 0.65 0.86 3.05
H -1.56 1.78 2.57
C 1.64 0.26 0.22
H -2.82 0.69 0.83
H -0.22 -1.86 0.18
H 0.15 -2.16 -2.85
H -1.72 -0.05 -1.75

Frequencies (harmonic, cm-1): 68, 136, 176, 251, 273, 304, 386, 418, 429, 471, 568, 581, 657, 711, 743, 775, 836, 852, 873, 891, 916, 931, 957, 960, 968, 995, 1008, 1038, 1073, 1085, 1101, 1113, 1132, 1143, 1171, 1194, 1209, 1223, 1231, 1239, 1250, 1263, 1275, 1294, 1297, 1319, 1345, 1350, 1352, 1371, 1378, 1383, 1396, 1405, 1448, 1482, 1491, 1493, 1498, 1518, 1526, 2957, 2958, 3012, 3023, 3036, 3048, 3048, 3050, 3062, 3069, 3077, 3080, 3087, 3105, 3108, 3132, 3551
Zero-point energy: 162.4 kcal/mol
Entropy at 298.15 K (vibrations below 60 cm^-1 counted as 60): 388.9 J/(mol K)
Rotational constants (GHz): 1.999, 0.982, 0.812

**C1C[C@H]2CC[C@H]3CC[C@H]3[C@@H]2N1, C10H17N**

28
C10H17N
C -0.04 1.56 -1.11
C -0.43 -0.24 0.62
H 0.07 2.65 -1.16
H 0.73 -1.20 -1.61
H -2.87 0.72 -0.13
H -0.70 -2.71 2.20
H 2.41 -0.91 -1.22
N -0.77 -0.61 1.99
C -1.38 1.18 -1.79
C 1.07 -1.99 1.12
C 1.27 0.90 -1.51
C 1.40 -0.55 -1.04
H -0.40 0.11 2.60
C -2.07 1.41 -0.42
H 2.09 1.47 -1.06
H 1.40 0.97 -2.59
H -1.40 0.14 -2.08
H -1.02 -0.89 -0.04
H -0.45 1.85 1.10
C 1.03 -0.63 0.43
C -0.70 1.20 0.26
H 0.42 -1.84 3.23
H 2.05 -2.24 1.52
H -1.70 1.79 -2.63
C -0.01 -1.87 2.24
H -2.43 2.43 -0.32
H 1.64 0.08 0.99
H 0.79 -2.77 0.41

Frequencies (harmonic, cm-1): 76, 124, 150, 226, 264, 284, 351, 412, 425, 479, 543, 623, 652, 693, 756, 799, 807, 851, 901, 909, 929, 937, 944, 950, 953, 992, 1004, 1040, 1072, 1100, 1102, 1124, 1126, 1153, 1168, 1190, 1204, 1213, 1238, 1248, 1262, 1268, 1272, 1279, 1308, 1322, 1324, 1338, 1356, 1367, 1375, 1389, 1403, 1421, 1467, 1485, 1488, 1498, 1502, 1510, 1522, 2970, 2987, 3017, 3019, 3038, 3043, 3052, 3058, 3061, 3063, 3067, 3074, 3092, 3111, 3113, 3128, 3500
Zero-point energy: 162.3 kcal/mol
Entropy at 298.15 K (vibrations below 60 cm^-1 counted as 60): 392.9 J/(mol K)
Rotational constants (GHz): 1.880, 0.989, 0.729